Computed enthalpies of isomers (isolated molecules, 298.15 K)

**C8H5F3N2O (±0.6 kcal/mol)**

{"isomer": "Oc1cc(C(F)(F)F)c2c[nH]nc2c1", "delta_h_relative_to_the_lowest_isomer_listed_kcal_per_mol": 0.0}
{"isomer": "FC(F)(F)Oc1ccc2n[nH]cc2c1", "delta_h_relative_to_the_lowest_isomer_listed_kcal_per_mol": 4.6}
{"isomer": "Cc1cc2nnoc2cc1C(F)(F)F", "delta_h_relative_to_the_lowest_isomer_listed_kcal_per_mol": 24.7}

**C7H15NO2S (±0.5 kcal/mol)**

{"isomer": "C[C@H]1CCC[C@@H](S(C)(=O)=O)N1", "delta_h_relative_to_the_lowest_isomer_listed_kcal_per_mol": 0.0}
{"isomer": "C=CCS(=O)(=O)NCC(C)C", "delta_h_relative_to_the_lowest_isomer_listed_kcal_per_mol": 15.0}
{"isomer": "CCCS(=O)(=O)NCC1CC1", "delta_h_relative_to_the_lowest_isomer_listed_kcal_per_mol": 22.3}
{"isomer": "CCCNS(=O)(=O)CC1CC1", "delta_h_relative_to_the_lowest_isomer_listed_kcal_per_mol": 22.7}

**C10H18O (±0.2 kcal/mol)**

{"isomer": "CO[C@H]1C[C@H]2CCCCC[C@H]21", "delta_h_relative_to_the_lowest_isomer_listed_kcal_per_mol": 0.0}
{"isomer": "CO[C@H]1C[C@H]2CCCCC[C@@H]21", "delta_h_relative_to_the_lowest_isomer_listed_kcal_per_mol": 0.2}
{"isomer": "CO[C@H]1C[C@@H]2CCCCC[C@@H]21", "delta_h_relative_to_the_lowest_isomer_listed_kcal_per_mol": 1.9}
{"isomer": "CO[C@H]1C[C@@H]2CCCCC[C@H]21", "delta_h_relative_to_the_lowest_isomer_listed_kcal_per_mol": 2.1}

**C12H22N2 (±0.2 kcal/mol)**

{"isomer": "C1CC[C@H]2CCNC23NCC[C@@H]3CC1", "delta_h_relative_to_the_lowest_isomer_listed_kcal_per_mol": 0.0}
{"isomer": "C1CC[C@H]2CCN[C@]23NCC[C@H]3CC1", "delta_h_relative_to_the_lowest_isomer_listed_kcal_per_mol": 0.5}

**C8H13N (±0.4 kcal/mol)**

{"isomer": "C=CCCC(=N)CC=C", "delta_h_relative_to_the_lowest_isomer_listed_kcal_per_mol": 0.0}
{"isomer": "C#CCC(=N)CC(C)C", "delta_h_relative_to_the_lowest_isomer_listed_kcal_per_mol": 7.7}

**C10H11NO2 (±0.2 kcal/mol)**

{"isomer": "CC(=O)O/C=C\\c1ccc(N)cc1", "delta_h_relative_to_the_lowest_isomer_listed_kcal_per_mol": 0.0}
{"isomer": "CC(=O)O/C=C/c1ccc(N)cc1", "delta_h_relative_to_the_lowest_isomer_listed_kcal_per_mol": 0.3}

**C6H12BrNO (±0.19 kcal/mol)**

{"isomer": "CC(C)(C)C/C(Br)=N/O", "delta_h_relative_to_the_lowest_isomer_listed_kcal_per_mol": 0.0}
{"isomer": "CC(C)(C)C/C(Br)=N\\O", "delta_h_relative_to_the_lowest_isomer_listed_kcal_per_mol": 2.3}

**C12H11NO4 (±0.3 kcal/mol)**

{"isomer": "CC(=O)CC(=O)/C=C/c1ccc([N+](=O)[O-])cc1", "delta_h_relative_to_the_lowest_isomer_listed_kcal_per_mol": 0.0}
{"isomer": "CC(=O)CC(=O)/C=C\\c1ccc([N+](=O)[O-])cc1", "delta_h_relative_to_the_lowest_isomer_listed_kcal_per_mol": 5.3}